Reaction enthalpies from bond strengths, calculated (isolated molecules, 298.15 K, bond dissociation enthalpies in kcal/mol, ±0.4 kcal/mol)

[N-]=[N+]=NCCl + Cl (hydrogen chloride) → ClCl (chlorine) + CN=[N+]=[N-] (methyl azide): ΔH 28.4 kcal/mol
  broken: Cl-C in [N-]=[N+]=NCCl 75.1, Cl-H in Cl (hydrogen chloride) 103.0
  formed: Cl-Cl in ClCl (chlorine) 57.8, C-H in CN=[N+]=[N-] (methyl azide) 91.9

[N-]=[N+]=NCN + Br (hydrogen bromide) → [N-]=[N+]=NCBr + N (ammonia): ΔH -0.7 kcal/mol
  broken: C-N in [N-]=[N+]=NCN 80.5, Br-H in Br (hydrogen bromide) 87.2
  formed: C-Br in [N-]=[N+]=NCBr 61.2, N-H in N (ammonia) 107.2

[N-]=[N+]=NCc1cccs1 + O (water) → [N-]=[N+]=NCO + c1ccsc1 (thiophene): ΔH 10.4 kcal/mol
  broken: C-C in [N-]=[N+]=NCc1cccs1 99.0, O-H in O (water) 118.6
  formed: C-O in [N-]=[N+]=NCO 89.3, C-H in c1ccsc1 (thiophene) 117.9